Conformers (calculated, gas phase, atoms numbered as in the SMILES, hydrogens last, ±0.004 eV)

CS(=O)(=O)c1nc(C(=O)Nc2ccccc2)ccc1C=O:

conformer: shape | relative energy (eV)
- 1: C1-S2-C5-N6 0°; N6-C7-C8-O9 -180°; C7-C8-N10-C11 -180°; C8-N10-C11-C12 0°; C18-C19-C20-O21 0°; hydrogen bond N10-H···N6 2.14 Å | 0.000
- 2: C1-S2-C5-N6 97°; N6-C7-C8-O9 -177°; C7-C8-N10-C11 179°; C8-N10-C11-C12 2°; C18-C19-C20-O21 -2°; hydrogen bond N10-H···N6 2.11 Å | 0.065
- 3: C1-S2-C5-N6 -103°; N6-C7-C8-O9 176°; C7-C8-N10-C11 -179°; C8-N10-C11-C12 -4°; C18-C19-C20-O21 142°; hydrogen bond N10-H···N6 2.11 Å | 0.138

C=C(S)CO/C=C/c1ccc(OC)cc1:

- 1: C1-C2-S3-H18 -152°; C1-C2-C4-O5 128°; C2-C4-O5-C6 179°; C4-O5-C6-C7 0°; C6-C7-C8-C9 -23° | 0.000
- 2: C1-C2-S3-H18 162°; C1-C2-C4-O5 -141°; C2-C4-O5-C6 75°; C4-O5-C6-C7 -4°; C6-C7-C8-C9 151° | 0.003
- 3: C1-C2-S3-H18 164°; C1-C2-C4-O5 -140°; C2-C4-O5-C6 72°; C4-O5-C6-C7 -1°; C6-C7-C8-C9 23° | 0.013
- 4: C1-C2-S3-H18 -159°; C1-C2-C4-O5 132°; C2-C4-O5-C6 -67°; C4-O5-C6-C7 -169°; C6-C7-C8-C9 -157° | 0.025
- 5: C1-C2-S3-H18 160°; C1-C2-C4-O5 -132°; C2-C4-O5-C6 64°; C4-O5-C6-C7 162°; C6-C7-C8-C9 153° | 0.027